**Calculated geometry and vibrations (isolated molecules, Å, at the energy minimum)**

CC(=O)N[C@@H]1C[C@@H]2[C@@H](CC[C@@H]2NC(C)=O)[C@H](C(=O)NN)C1, C14H24N4O3

Harmonic vibrations (cm^-1): 18, 27, 39, 49, 53, 67, 72, 84, 93, 107, 122, 130, 140, 184, 202, 220, 236, 246, 274, 277, 320, 328, 352, 389, 401, 423, 428, 438, 467, 475, 500, 531, 604, 626, 635, 639, 662, 676, 726, 763, 782, 826, 861, 881, 895, 913, 922, 940, 958, 978, 987, 1005, 1014, 1032, 1044, 1049, 1060, 1062, 1068, 1086, 1105, 1117, 1134, 1147, 1152, 1175, 1207, 1234, 1238, 1251, 1260, 1262, 1276, 1288, 1310, 1315, 1323, 1331, 1334, 1346, 1361, 1364, 1368, 1377, 1397, 1404, 1405, 1413, 1415, 1422, 1478, 1480, 1485, 1493, 1495, 1496, 1500, 1511, 1512, 1538, 1546, 1709, 1729, 1740, 1748, 3000, 3020, 3022, 3032, 3033, 3042, 3057, 3059, 3076, 3087, 3091, 3092, 3101, 3113, 3114, 3119, 3143, 3146, 3158, 3471, 3544, 3633, 3641, 3647
Zero-point energy: 244.5 kcal/mol
Entropy at 298.15 K (vibrations below 60 cm^-1 counted as 60): 659.2 J/(mol K)
Rotational constants (GHz): 0.344, 0.256, 0.187

45
C14H24N4O3
H -1.142 -2.924 -0.216
C 1.651 4.571 1.235
C -1.132 1.013 0.531
C -0.077 -2.704 -2.108
H 0.966 0.779 0.292
H 3.218 -1.850 1.154
N 0.544 2.756 0.056
H -0.505 -0.994 0.883
C -1.300 -2.474 -1.199
C -1.451 -0.938 -1.058
H 1.035 1.296 -2.133
H 0.390 3.428 -0.674
H 0.490 -3.599 -1.853
O 1.525 2.324 2.041
C 0.080 1.083 -1.652
C -0.342 -0.353 -1.960
H 2.732 4.619 1.341
O -3.737 -0.756 0.678
H 1.376 -2.173 -0.087
H 1.347 5.148 0.364
C -1.354 -0.495 0.405
H -4.178 -0.862 3.057
H -2.429 -0.609 -1.410
N -3.492 -1.578 3.276
H -1.529 -1.243 2.840
H 1.209 5.009 2.127
H -2.196 -2.937 -1.608
H -3.936 -2.456 3.038
N 1.580 -1.483 -0.787
C 0.755 -1.430 -1.986
H 1.430 -1.275 -2.827
H -0.735 -0.358 -2.981
H -0.671 1.761 -2.073
C 3.449 -0.912 0.653
H 3.166 -0.085 1.306
H -0.395 -2.805 -3.145
N -2.415 -1.399 2.391
C 2.716 -0.747 -0.654
H 4.516 -0.847 0.466
C -2.618 -0.890 1.143
C 1.244 3.122 1.158
C 0.175 1.372 -0.163
O 3.084 0.038 -1.512
H -1.077 1.306 1.581
H -1.965 1.550 0.070

CC(=O)N[C@@H]1C[C@@H]2[C@@H](CC[C@H]2NC(C)=O)[C@@H](C(=O)NN)C1, C14H24N4O3

Harmonic vibrations (cm^-1): 36, 38, 51, 54, 62, 67, 87, 89, 99, 108, 116, 149, 171, 190, 206, 230, 262, 275, 298, 316, 334, 351, 366, 383, 401, 418, 432, 457, 473, 484, 550, 564, 604, 627, 636, 640, 665, 686, 738, 743, 775, 798, 819, 885, 916, 926, 934, 940, 951, 976, 988, 1006, 1012, 1020, 1045, 1059, 1062, 1064, 1075, 1100, 1116, 1122, 1150, 1154, 1164, 1181, 1206, 1223, 1239, 1261, 1268, 1273, 1285, 1296, 1308, 1314, 1330, 1337, 1339, 1349, 1355, 1358, 1360, 1383, 1396, 1402, 1407, 1410, 1431, 1442, 1480, 1480, 1480, 1489, 1492, 1494, 1502, 1514, 1544, 1548, 1583, 1682, 1709, 1715, 1732, 2999, 3012, 3026, 3029, 3032, 3044, 3057, 3058, 3061, 3075, 3084, 3097, 3106, 3125, 3143, 3143, 3145, 3150, 3151, 3453, 3507, 3528, 3644, 3652
Zero-point energy: 245.1 kcal/mol
Entropy at 298.15 K (vibrations below 60 cm^-1 counted as 60): 647.4 J/(mol K)
Rotational constants (GHz): 0.351, 0.279, 0.215

45
C14H24N4O3
O -3.198 1.205 0.814
O 1.652 2.924 0.104
C -0.018 -1.510 0.827
C 1.893 0.144 1.391
H -4.726 -1.560 1.719
N 1.458 -1.339 -1.992
H 0.031 -2.080 1.761
N -0.564 2.575 0.100
H -0.282 0.015 2.986
H -0.310 -3.372 -3.604
C -3.367 0.033 1.132
N -0.773 3.640 -0.796
C -0.464 0.597 2.078
H 2.124 -0.254 2.382
H -1.221 1.340 2.323
C 0.684 2.301 0.535
H 2.296 -1.779 -2.327
C -4.743 -0.537 1.349
H 3.698 -0.383 -1.233
H 0.783 0.358 -1.091
H -0.693 3.269 -1.737
H -0.369 -2.179 0.039
C 0.290 -1.578 -2.640
N -2.324 -0.810 1.306
C 0.843 1.257 1.645
H 0.032 4.249 -0.678
C 1.559 -0.385 -0.908
H -1.411 2.163 0.472
H -2.495 -1.782 1.485
C 2.937 0.291 -0.832
C -0.981 -0.353 0.997
C 1.374 -0.987 0.491
H 1.228 1.854 2.476
C 3.187 0.561 0.669
O -0.762 -1.052 -2.309
H -5.275 0.096 2.054
H 2.957 1.206 -1.417
H 1.368 -2.927 -3.974
H -5.278 -0.507 0.402
H -1.049 0.167 0.042
H 0.014 -2.032 -4.693
H 2.085 -1.818 0.568
H 3.998 -0.073 1.029
C 0.365 -2.542 -3.799
H 3.450 1.596 0.855

CC(=O)CNC(=S)Nc1ccc(F)cc1, C10H11FN2OS

Harmonic vibrations (cm^-1): 22, 24, 37, 46, 65, 89, 114, 174, 190, 226, 288, 309, 367, 406, 427, 440, 467, 484, 512, 539, 561, 592, 608, 637, 652, 720, 793, 828, 835, 855, 863, 870, 881, 959, 978, 985, 1033, 1091, 1112, 1174, 1192, 1217, 1230, 1248, 1256, 1275, 1314, 1320, 1335, 1398, 1414, 1450, 1472, 1486, 1494, 1528, 1555, 1568, 1646, 1661, 1776, 3031, 3050, 3060, 3121, 3169, 3195, 3200, 3220, 3222, 3561, 3627
Zero-point energy: 125.1 kcal/mol
Entropy at 298.15 K (vibrations below 60 cm^-1 counted as 60): 522.0 J/(mol K)
Rotational constants (GHz): 0.725, 0.302, 0.224

26
C10H11FN2OS
O 2.097 0.577 1.383
F -3.566 3.351 1.060
H 0.451 -0.068 0.151
N 0.776 -0.871 -0.367
H 4.725 -0.994 0.694
C -1.158 1.433 -0.819
N -1.207 -0.904 -1.534
H -0.208 1.566 -1.318
C 2.081 -1.345 -0.014
H -3.522 -0.931 -0.277
C 2.690 -0.412 1.008
H -1.791 -1.468 -2.127
C -1.748 2.502 -0.156
H 2.047 -2.361 0.390
H 4.442 0.004 2.146
C -3.650 1.105 0.387
C -3.037 0.034 -0.251
H 3.967 -1.709 2.106
C -1.791 0.191 -0.856
S 0.487 -2.834 -2.125
C 0.012 -1.469 -1.293
H -1.270 3.468 -0.108
C 4.047 -0.792 1.523
H 2.731 -1.395 -0.891
C -2.987 2.318 0.430
H -4.616 1.004 0.858

COC(=O)c1nc(Br)nn1C, C5H6BrN3O2

Harmonic vibrations (cm^-1): 44, 91, 107, 110, 150, 164, 211, 227, 293, 304, 319, 364, 470, 558, 656, 717, 737, 803, 844, 1002, 1011, 1062, 1158, 1170, 1185, 1225, 1314, 1331, 1336, 1376, 1451, 1473, 1494, 1498, 1504, 1506, 1509, 1547, 1776, 3070, 3084, 3154, 3170, 3192, 3192
Zero-point energy: 75.7 kcal/mol
Entropy at 298.15 K (vibrations below 60 cm^-1 counted as 60): 443.7 J/(mol K)
Rotational constants (GHz): 1.703, 0.386, 0.316

17
C5H6BrN3O2
O 0.973 0.623 1.675
H -1.300 -1.530 -2.711
N -0.893 1.709 -0.066
C 1.936 0.038 2.563
C -0.678 -1.452 -1.827
N -0.912 -0.127 -1.280
H 2.139 0.800 3.305
C 0.600 -0.167 0.680
H 2.839 -0.224 2.018
H -0.949 -2.208 -1.098
H 1.524 -0.854 3.027
C -0.392 0.487 -0.200
N -1.783 0.702 -1.887
Br -2.753 3.280 -1.492
C -1.727 1.779 -1.116
O 1.005 -1.290 0.490
H 0.370 -1.568 -2.083

O/C=C/C=C\B(O)O, C4H7BO3

Harmonic vibrations (cm^-1): 44, 112, 139, 196, 234, 318, 372, 438, 489, 512, 521, 584, 656, 666, 786, 795, 872, 963, 1014, 1026, 1045, 1103, 1143, 1231, 1269, 1319, 1341, 1386, 1419, 1477, 1638, 1696, 3113, 3135, 3188, 3204, 3817, 3850, 3899
Zero-point energy: 72.9 kcal/mol
Entropy at 298.15 K (vibrations below 60 cm^-1 counted as 60): 381.4 J/(mol K)
Rotational constants (GHz): 5.524, 0.854, 0.739

15
C4H7BO3
H 0.862 0.918 -2.158
H -0.413 -0.514 1.169
O 3.182 -0.040 -0.972
C -1.106 -0.057 0.475
C -2.413 0.017 0.766
H -3.134 0.466 0.097
H 2.674 -0.971 1.112
O -3.003 -0.442 1.895
C 0.688 0.468 -1.185
H -1.349 0.914 -1.421
H -2.329 -0.831 2.459
C -0.598 0.473 -0.770
O 1.814 -0.681 0.799
H 3.203 0.378 -1.832
B 1.922 -0.099 -0.434

O/C=C\C=C/B(O)O, C4H7BO3

Harmonic vibrations (cm^-1): 42, 59, 135, 216, 261, 294, 342, 435, 507, 511, 582, 590, 672, 732, 782, 785, 827, 968, 1002, 1006, 1014, 1046, 1122, 1231, 1277, 1318, 1354, 1404, 1431, 1495, 1630, 1687, 3094, 3127, 3217, 3239, 3829, 3851, 3898
Zero-point energy: 72.9 kcal/mol
Entropy at 298.15 K (vibrations below 60 cm^-1 counted as 60): 384.9 J/(mol K)
Rotational constants (GHz): 6.315, 0.849, 0.749

15
C4H7BO3
O 1.432 2.436 1.760
C -1.104 -1.521 -1.766
H -0.274 0.358 -1.491
O -1.492 -2.761 -1.381
B 0.870 1.605 0.824
C -0.513 -0.578 -1.013
C -0.178 -0.746 0.383
H 0.581 -0.163 2.212
H -1.279 -2.890 -0.453
H 1.066 3.006 -0.484
C 0.413 0.165 1.189
H -0.423 -1.705 0.836
O 0.734 2.107 -0.436
H -1.333 -1.353 -2.808
H 1.499 2.040 2.628